**Computed conformers (isolated molecules, atoms numbered as in the SMILES, hydrogens last, from a machine-learned potential, ±0.4 kJ/mol)**

C=C[C@@H](Cl)OC/C=C\S(C)(=O)=O:

conformer  shape                                                                                         relative energy (kJ/mol)
1          C1-C2-C3-Cl4 118°; C2-C3-O5-C6 173°; C3-O5-C6-C7 -154°; O5-C6-C7-C8 59°; C7-C8-S9-C10 -93°    0.0
2          C1-C2-C3-Cl4 113°; C2-C3-O5-C6 170°; C3-O5-C6-C7 -179°; O5-C6-C7-C8 -173°; C7-C8-S9-C10 106°  3.3
3          C1-C2-C3-Cl4 -125°; C2-C3-O5-C6 168°; C3-O5-C6-C7 165°; O5-C6-C7-C8 -142°; C7-C8-S9-C10 82°   4.9
4          C1-C2-C3-Cl4 111°; C2-C3-O5-C6 164°; C3-O5-C6-C7 -93°; O5-C6-C7-C8 121°; C7-C8-S9-C10 80°     9.3
5          C1-C2-C3-Cl4 115°; C2-C3-O5-C6 173°; C3-O5-C6-C7 -138°; O5-C6-C7-C8 113°; C7-C8-S9-C10 86°    10.7

C=C[C@@H](Cl)OC/C=C/SC:

conformer  shape                                                                                        relative energy (kJ/mol)
1          C1-C2-C3-Cl4 112°; C2-C3-O5-C6 175°; C3-O5-C6-C7 -61°; O5-C6-C7-C8 111°; C7-C8-S9-C10 -172°  0.0
2          C1-C2-C3-Cl4 8°; C2-C3-O5-C6 170°; C3-O5-C6-C7 -60°; O5-C6-C7-C8 113°; C7-C8-S9-C10 -171°    4.6
3          C1-C2-C3-Cl4 -126°; C2-C3-O5-C6 163°; C3-O5-C6-C7 -81°; O5-C6-C7-C8 -6°; C7-C8-S9-C10 151°   4.9
4          C1-C2-C3-Cl4 113°; C2-C3-O5-C6 173°; C3-O5-C6-C7 -170°; O5-C6-C7-C8 5°; C7-C8-S9-C10 149°    5.7
5          C1-C2-C3-Cl4 -125°; C2-C3-O5-C6 169°; C3-O5-C6-C7 -176°; O5-C6-C7-C8 2°; C7-C8-S9-C10 147°   5.8

C=C[C@@H](Cl)OC/C=C\SC:

conformer  shape                                                                                         relative energy (kJ/mol)
1          C1-C2-C3-Cl4 -126°; C2-C3-O5-C6 167°; C3-O5-C6-C7 -71°; O5-C6-C7-C8 128°; C7-C8-S9-C10 -159°  0.0
2          C1-C2-C3-Cl4 -125°; C2-C3-O5-C6 166°; C3-O5-C6-C7 -73°; O5-C6-C7-C8 114°; C7-C8-S9-C10 -175°  0.4
3          C1-C2-C3-Cl4 111°; C2-C3-O5-C6 166°; C3-O5-C6-C7 -73°; O5-C6-C7-C8 114°; C7-C8-S9-C10 -175°   0.5
4          C1-C2-C3-Cl4 111°; C2-C3-O5-C6 170°; C3-O5-C6-C7 -179°; O5-C6-C7-C8 140°; C7-C8-S9-C10 -152°  1.8

C=C[C@@H](Cl)OC/C=C/[N+](=O)[O-]:

conformer  shape                                                                                        relative energy (kJ/mol)
1          C1-C2-C3-Cl4 113°; C2-C3-O5-C6 173°; C3-O5-C6-C7 -175°; O5-C6-C7-C8 1°; C7-C8-N9-O10 1°      0.0
2          C1-C2-C3-Cl4 -126°; C2-C3-O5-C6 169°; C3-O5-C6-C7 180°; O5-C6-C7-C8 -1°; C7-C8-N9-O10 -179°  0.7
3          C1-C2-C3-Cl4 -125°; C2-C3-O5-C6 164°; C3-O5-C6-C7 -84°; O5-C6-C7-C8 -4°; C7-C8-N9-O10 -179°  2.6
4          C1-C2-C3-Cl4 10°; C2-C3-O5-C6 168°; C3-O5-C6-C7 -174°; O5-C6-C7-C8 0°; C7-C8-N9-O10 -178°    3.9
5          C1-C2-C3-Cl4 4°; C2-C3-O5-C6 -58°; C3-O5-C6-C7 -178°; O5-C6-C7-C8 1°; C7-C8-N9-O10 180°      5.2

C=C[C@@H](Cl)OC/C=C\[N+](=O)[O-]:

conformer  shape                                                                                         relative energy (kJ/mol)
1          C1-C2-C3-Cl4 111°; C2-C3-O5-C6 171°; C3-O5-C6-C7 -176°; O5-C6-C7-C8 176°; C7-C8-N9-O10 2°     0.0
2          C1-C2-C3-Cl4 -125°; C2-C3-O5-C6 169°; C3-O5-C6-C7 -178°; O5-C6-C7-C8 176°; C7-C8-N9-O10 2°    0.5
3          C1-C2-C3-Cl4 7°; C2-C3-O5-C6 166°; C3-O5-C6-C7 -178°; O5-C6-C7-C8 176°; C7-C8-N9-O10 -178°    4.0
4          C1-C2-C3-Cl4 125°; C2-C3-O5-C6 -50°; C3-O5-C6-C7 -170°; O5-C6-C7-C8 -177°; C7-C8-N9-O10 179°  6.2

C=C[C@@H](Cl)OC/C=C\c1ccc(C#N)cc1:

conformer  shape                                                                                        relative energy (kJ/mol)
1          C1-C2-C3-Cl4 -125°; C2-C3-O5-C6 168°; C3-O5-C6-C7 -178°; O5-C6-C7-C8 95°; C7-C8-C9-C10 -39°  0.0
2          C1-C2-C3-Cl4 113°; C2-C3-O5-C6 175°; C3-O5-C6-C7 -63°; O5-C6-C7-C8 124°; C7-C8-C9-C10 47°    1.2
3          C1-C2-C3-Cl4 9°; C2-C3-O5-C6 167°; C3-O5-C6-C7 -173°; O5-C6-C7-C8 -96°; C7-C8-C9-C10 -144°   1.7
4          C1-C2-C3-Cl4 113°; C2-C3-O5-C6 173°; C3-O5-C6-C7 -64°; O5-C6-C7-C8 -24°; C7-C8-C9-C10 143°   2.5
5          C1-C2-C3-Cl4 127°; C2-C3-O5-C6 -50°; C3-O5-C6-C7 178°; O5-C6-C7-C8 100°; C7-C8-C9-C10 143°   6.0